# Dissociation curves, computed (gas phase, molecules kept rigid in the shapes that they have in contact, zero with the same shapes far apart, from a machine-learned potential, ±0.1 kcal/mol)

## CS(=O)(=O)C[SiH3] and Fc1ccccc1, Si···C

| distance (Å) | energy (kcal/mol) |
| --- | --- |
| 3.37 | -2.9 |
| 3.57 | -5.1 |
| 3.77 | -5.6 |
| 3.97 | -5.4 |
| 4.17 | -4.7 |
| 4.47 | -3.7 |
| 4.77 | -2.8 |
| 5.27 | -1.8 |
| 5.77 | -1.2 |
| 6.77 | -0.6 |
| 7.77 | -0.3 |
| 9.77 | -0.1 |

## C/N=C/CSC and Cc1ccccc1, C···C

| distance (Å) | energy (kcal/mol) |
| --- | --- |
| 2.92 | -2.5 |
| 3.12 | -4.6 |
| 3.32 | -5.1 |
| 3.52 | -4.8 |
| 3.72 | -4.3 |
| 4.02 | -3.3 |
| 4.32 | -2.5 |
| 4.82 | -1.5 |
| 5.32 | -0.9 |
| 6.32 | -0.4 |
| 7.32 | -0.2 |
| 9.32 | -0.1 |